A relaxed molecule: calculated positions (Å); atoms in the order of the SMILES, hydrogens last

{"atoms": ["C", "C", "O", "C", "C", "O", "C", "C", "N", "N", "H", "H", "H", "H", "H", "H", "H", "H"],
 "positions": [[-1.85, -0.859, 1.851], [-0.855, 0.219, 1.537], [-1.16, 1.38, 1.382], [0.589, -0.233, 1.354], [0.761, -0.543, -0.124], [0.576, -1.654, -0.559], [1.135, 0.642, -0.994], [1.057, 0.359, -2.455], [0.241, 1.044, -3.194], [-0.464, 1.665, -3.839], [-1.73, -1.681, 1.145], [-2.86, -0.463, 1.811], [-1.646, -1.259, 2.845], [1.241, 0.584, 1.655], [0.795, -1.135, 1.924], [2.146, 0.936, -0.69], [0.491, 1.479, -0.716], [1.534, -0.478, -2.931]]}

Bonds of each atom but hydrogen, with their lengths:
C1: C2 1.500, H11 1.090, H12 1.086, H13 1.091
C2: C1 1.500, O3 1.210, C4 1.524
O3: C2 1.210
C4: C2 1.524, C5 1.520, H14 1.088, H15 1.087
C5: C4 1.520, O6 1.207, C7 1.517
O6: C5 1.207
C7: C5 1.517, C8 1.490, H16 1.096, H17 1.092
C8: C7 1.490, N9 1.297, H18 1.075
N9: C8 1.297, N10 1.140
N10: N9 1.140

Double bonds: C2=O3, C5=O6, C8=N9, N9=N10

SMILES: CC(=O)CC(=O)CC=[N+]=[N-]